Distorted molecules: calculated positions (Å), relaxed positions (Å), forces (eV/Å, ±0.009) and work on the way back, half of force times distance (eV); atoms in the order of the SMILES, hydrogens last

O=C(CF)CC(=O)[C@H]1CO1

{"atoms": ["O", "C", "C", "F", "C", "C", "O", "C", "C", "O", "H", "H", "H", "H", "H", "H", "H"],
 "positions": [[2.223, -1.296, -1.7], [1.585, -0.848, -0.792], [1.799, -1.43, 0.6], [1.176, -0.588, 1.579], [0.492, 0.165, -0.991], [-0.842, -0.39, -0.493], [-1.065, -1.531, -0.455], [-1.862, 0.646, -0.074], [-1.55, 1.639, 0.926], [-1.599, 1.985, -0.407], [1.341, -2.374, 0.647], [2.86, -1.46, 0.837], [0.773, 1.084, -0.417], [0.406, 0.468, -2.028], [-2.894, 0.301, -0.19], [-2.3, 1.995, 1.606], [-0.551, 1.643, 1.381]],
 "relaxed_positions": [[2.23, -1.298, -1.715], [1.574, -0.869, -0.798], [1.806, -1.405, 0.6], [1.202, -0.59, 1.546], [0.504, 0.18, -0.959], [-0.833, -0.353, -0.491], [-1.073, -1.539, -0.452], [-1.872, 0.638, -0.084], [-1.547, 1.628, 0.951], [-1.626, 2.002, -0.419], [1.366, -2.399, 0.669], [2.874, -1.448, 0.802], [0.766, 1.083, -0.409], [0.424, 0.446, -2.013], [-2.894, 0.296, -0.186], [-2.349, 1.996, 1.577], [-0.553, 1.636, 1.38]],
 "forces": [[0.705, -0.291, -0.616], [-0.671, -0.236, 0.209], [0.059, 2.348, 0.607], [0.438, -0.724, -0.768], [0.385, 0.932, 1.162], [0.941, 4.393, -0.114], [-0.918, -3.923, 0.188], [-0.624, -1.522, -0.491], [1.323, -0.123, 2.019], [-0.205, 0.94, -1.329], [-0.525, -1.212, 0.12], [-0.061, -0.104, -0.072], [-0.396, -0.643, -0.39], [0.053, -0.166, -0.196], [0.294, 0.202, 0.044], [-0.525, 0.211, -0.111], [-0.272, -0.084, -0.259]],
 "work": [[0.007], [0.006], [0.03], [0.019], [0.028], [0.085], [0.02], [0.012], [0.028], [0.019], [0.01], [0.0], [0.0], [0.001], [0.0], [0.015], [0.001]]}

Sum of the work: 0.279 eV. Energy above the relaxed shape: 0.272 eV

CC/C(O)=C\[Si](C)(C)C

{"atoms": ["C", "C", "C", "O", "C", "Si", "C", "C", "C", "H", "H", "H", "H", "H", "H", "H", "H", "H", "H", "H", "H", "H", "H", "H", "H"],
 "positions": [[2.685, 1.308, -0.115], [1.232, 1.769, -0.48], [0.142, 1.621, 0.586], [0.557, 2.732, 1.525], [-0.539, 0.74, 0.841], [-1.055, -0.737, -0.008], [-1.884, -0.38, -1.716], [-2.3, -1.801, 0.933], [0.663, -2.013, -0.226], [2.859, 2.255, 0.671], [2.966, 0.469, 0.403], [3.23, 1.525, -0.979], [0.882, 0.783, -1.051], [1.035, 2.75, -0.918], [-0.096, 2.459, 2.327], [-1.38, 0.933, 1.933], [-2.553, 0.222, -1.682], [-0.994, -0.054, -2.271], [-1.801, -1.32, -2.202], [-2.912, -1.277, 1.315], [-2.489, -2.716, 0.382], [-1.845, -2.121, 1.924], [1.491, -1.424, -0.829], [0.304, -2.933, -0.745], [0.979, -2.318, 0.701]],
 "relaxed_positions": [[2.677, 1.495, -0.084], [1.212, 1.65, -0.491], [0.292, 1.6, 0.688], [0.487, 2.699, 1.478], [-0.594, 0.631, 0.968], [-0.922, -0.907, -0.02], [-1.623, -0.509, -1.709], [-2.186, -1.894, 0.939], [0.626, -1.938, -0.219], [2.967, 2.279, 0.612], [2.839, 0.532, 0.399], [3.324, 1.554, -0.957], [0.933, 0.872, -1.198], [1.071, 2.611, -0.989], [-0.092, 2.628, 2.241], [-1.174, 0.764, 1.881], [-2.553, 0.053, -1.617], [-0.935, 0.088, -2.309], [-1.836, -1.425, -2.263], [-3.103, -1.321, 1.086], [-2.449, -2.813, 0.414], [-1.805, -2.17, 1.924], [1.412, -1.404, -0.755], [0.411, -2.853, -0.774], [1.025, -2.223, 0.755]],
 "forces": [[-1.835, 7.518, 2.386], [-2.446, -5.679, -0.635], [14.836, 15.736, -1.692], [-4.28, -2.819, 1.676], [-14.036, -11.579, 7.578], [0.836, -3.513, -1.671], [11.47, -6.902, 1.022], [10.216, -6.22, -2.425], [-1.909, 2.72, -3.494], [0.674, -2.434, -1.744], [-0.29, -2.331, 0.835], [1.27, -0.032, -1.103], [0.499, 2.588, -0.626], [0.87, -0.456, -0.501], [2.383, 1.456, -2.307], [2.573, -0.574, -2.863], [-8.572, 6.685, -0.265], [-0.175, 1.314, 0.045], [-1.862, -1.197, -0.345], [-9.532, 6.6, 3.829], [-0.76, 0.318, 0.019], [0.29, -0.142, -1.168], [-1.583, -1.503, 1.202], [0.433, 0.782, -0.042], [0.931, -0.336, 2.287]],
 "work": [[0.747], [0.366], [0.861], [0.157], [1.498], [0.364], [1.946], [0.864], [0.125], [0.059], [-0.057], [0.047], [0.174], [0.065], [0.227], [0.388], [-0.573], [0.087], [0.106], [0.327], [-0.03], [0.009], [0.092], [0.055], [0.067]]}

Sum of the work: 7.971 eV. Energy above the relaxed shape: 8.148 eV

COC(=O)[C@H]1COC(=O)[C@H]1C(C)C

{"atoms": ["C", "O", "C", "O", "C", "C", "O", "C", "O", "C", "C", "C", "C", "H", "H", "H", "H", "H", "H", "H", "H", "H", "H", "H", "H", "H", "H"],
 "positions": [[3.351, 0.462, -0.514], [2.5, -0.15, 0.221], [1.475, 0.625, 0.728], [1.553, 1.871, 0.579], [0.36, -0.099, 1.46], [-0.478, 0.651, 2.244], [-1.994, -0.11, 2.227], [-1.889, -0.849, 1.289], [-2.816, -1.539, 1.157], [-0.392, -0.824, 0.472], [-0.734, -0.344, -0.951], [-1.44, 1.186, -0.805], [-1.447, -1.375, -1.796], [3.074, 1.018, -1.396], [4.093, -0.295, -0.918], [3.903, 1.195, 0.129], [0.847, -0.944, 2.092], [-0.623, 1.698, 1.745], [-0.036, 0.815, 3.231], [-0.181, -2.045, 0.228], [0.316, -0.135, -1.372], [-0.859, 1.872, -0.534], [-2.542, 1.026, -0.486], [-1.55, 1.343, -2.004], [-0.912, -2.23, -1.925], [-1.517, -0.884, -2.754], [-2.631, -1.655, -1.479]],
 "relaxed_positions": [[3.488, 0.436, -0.584], [2.442, -0.213, 0.152], [1.52, 0.619, 0.658], [1.563, 1.817, 0.538], [0.444, -0.156, 1.369], [-0.486, 0.723, 2.203], [-1.748, 0.043, 2.216], [-1.816, -0.888, 1.234], [-2.794, -1.551, 1.056], [-0.519, -0.914, 0.437], [-0.731, -0.323, -0.973], [-1.436, 1.031, -0.962], [-1.489, -1.315, -1.849], [3.072, 0.987, -1.423], [4.136, -0.36, -0.929], [4.03, 1.123, 0.061], [0.937, -0.885, 2.01], [-0.61, 1.709, 1.761], [-0.159, 0.828, 3.233], [-0.211, -1.952, 0.324], [0.267, -0.191, -1.402], [-0.869, 1.788, -0.423], [-2.428, 0.949, -0.515], [-1.565, 1.384, -1.984], [-0.962, -2.267, -1.912], [-1.596, -0.916, -2.857], [-2.482, -1.507, -1.445]],
 "forces": [[6.949, 2.559, -2.657], [-6.743, -3.008, 3.602], [1.997, 4.008, -0.204], [-0.825, -3.553, 0.461], [5.985, -4.657, -1.441], [-4.279, 5.403, 1.915], [5.352, 8.481, 6.946], [3.416, -3.904, -5.137], [-3.436, -4.108, -2.972], [-5.589, -5.728, -2.131], [1.785, 3.193, 2.094], [-6.041, -8.897, -7.386], [-4.606, 2.589, 0.694], [-1.132, 0.173, -0.181], [-0.743, 0.747, 0.716], [0.036, -0.358, -0.764], [-0.376, 1.441, -0.904], [-0.284, -1.865, 1.127], [-1.125, -0.219, 0.206], [0.027, 3.246, 1.439], [-1.504, -0.269, -0.092], [4.414, 5.471, 3.102], [2.106, 0.787, 0.121], [-0.056, 0.22, 2.582], [1.498, -2.485, -0.051], [-0.282, -0.131, -0.605], [3.456, 0.866, -0.481]],
 "work": [[0.536], [0.166], [0.04], [0.082], [0.45], [0.172], [1.269], [0.342], [0.137], [0.65], [0.013], [1.257], [0.156], [0.001], [-0.044], [0.041], [0.063], [-0.003], [0.068], [0.22], [0.046], [-0.08], [0.088], [0.031], [0.008], [0.044], [0.313]]}

Sum of the work: 6.066 eV. Energy above the relaxed shape: 6.246 eV

CC#CCN(C=O)C[N+](=O)[O-]

{"atoms": ["C", "C", "C", "C", "N", "C", "O", "C", "N", "O", "O", "H", "H", "H", "H", "H", "H", "H", "H"],
 "positions": [[-1.468, 0.755, 3.288], [-1.114, 0.807, 1.874], [-0.837, 0.855, 0.701], [-0.464, 0.897, -0.713], [-0.016, -0.4, -1.199], [-0.461, -1.014, -2.294], [-0.138, -1.971, -2.848], [1.121, -0.998, -0.623], [2.42, -0.391, -1.144], [2.355, 0.486, -1.985], [3.437, -0.845, -0.652], [-1.225, 1.696, 3.777], [-0.92, -0.04, 3.789], [-2.532, 0.567, 3.412], [-1.319, 1.195, -1.319], [0.32, 1.639, -0.873], [-1.406, -0.39, -2.717], [1.156, -0.855, 0.453], [1.177, -2.049, -0.888]],
 "relaxed_positions": [[-1.468, 0.755, 3.288], [-1.114, 0.807, 1.874], [-0.837, 0.855, 0.701], [-0.464, 0.897, -0.713], [-0.016, -0.4, -1.199], [-0.547, -0.957, -2.333], [-0.138, -1.971, -2.848], [1.121, -0.998, -0.623], [2.42, -0.391, -1.144], [2.355, 0.486, -1.985], [3.437, -0.845, -0.652], [-1.225, 1.696, 3.777], [-0.92, -0.04, 3.789], [-2.532, 0.567, 3.412], [-1.319, 1.195, -1.319], [0.32, 1.639, -0.873], [-1.406, -0.39, -2.717], [1.156, -0.855, 0.453], [1.177, -2.049, -0.888]],
 "forces": [[-0.007, 0.007, 0.022], [0.002, 0.001, -0.033], [0.022, -0.062, -0.013], [-0.146, -0.017, -0.215], [1.549, -0.332, 1.388], [-5.694, 5.676, -0.821], [2.326, -4.348, -1.592], [0.298, 0.142, 0.477], [0.016, -0.007, 0.032], [0.001, -0.008, 0.007], [-0.013, 0.004, -0.012], [-0.002, -0.004, -0.003], [0.002, -0.002, 0.003], [0.007, 0.004, -0.003], [0.005, -0.045, -0.029], [0.008, -0.051, -0.017], [1.556, -0.933, 0.769], [0.055, -0.037, 0.011], [0.015, 0.014, 0.028]],
 "work": [[0.0], [0.0], [0.0], [0.0], [0.0], [0.423], [0.0], [0.0], [0.0], [0.0], [0.0], [0.0], [0.0], [0.0], [0.0], [0.0], [0.0], [0.0], [0.0]]}

Sum of the work: 0.423 eV. Energy above the relaxed shape: 0.440 eV

CO[C@](O)(CF)C1CCC1

{"atoms": ["C", "O", "C", "O", "C", "F", "C", "C", "C", "C", "H", "H", "H", "H", "H", "H", "H", "H", "H", "H", "H", "H", "H"],
 "positions": [[-0.227, -0.995, 2.5], [0.196, -0.357, 1.378], [-0.795, -0.197, 0.275], [-1.961, 0.479, 0.67], [-1.409, -1.564, -0.046], [-0.363, -2.451, -0.402], [-0.06, 0.463, -0.824], [0.639, 1.869, -0.611], [1.685, 1.367, -1.596], [1.355, -0.112, -1.415], [0.426, -0.74, 3.288], [-1.189, -0.68, 2.818], [-0.335, -2.086, 2.354], [-1.721, 1.434, 0.788], [-1.997, -1.515, -1.01], [-2.058, -1.946, 0.764], [-0.833, 0.53, -1.629], [0.029, 2.694, -0.77], [1.005, 1.789, 0.389], [1.364, 1.686, -2.68], [2.748, 1.621, -1.425], [1.314, -0.836, -2.237], [1.851, -0.532, -0.576]],
 "relaxed_positions": [[-0.252, -1.025, 2.494], [0.175, -0.321, 1.338], [-0.768, -0.225, 0.309], [-1.9, 0.519, 0.711], [-1.365, -1.572, -0.074], [-0.359, -2.479, -0.343], [-0.074, 0.446, -0.86], [0.61, 1.813, -0.62], [1.705, 1.374, -1.618], [1.279, -0.09, -1.375], [0.469, -0.798, 3.273], [-1.24, -0.697, 2.813], [-0.256, -2.101, 2.318], [-1.624, 1.436, 0.792], [-1.978, -1.457, -0.966], [-1.978, -1.963, 0.736], [-0.794, 0.524, -1.675], [0.045, 2.715, -0.848], [1.006, 1.868, 0.393], [1.465, 1.694, -2.631], [2.732, 1.649, -1.391], [1.261, -0.771, -2.22], [1.839, -0.538, -0.558]],
 "forces": [[-1.164, -1.68, 0.308], [-0.498, 1.538, -2.854], [0.311, -1.643, 2.39], [0.851, 1.849, 0.385], [0.454, -0.409, -2.256], [-0.692, 0.217, 0.866], [0.018, -0.073, -2.086], [0.141, -3.624, 0.383], [0.846, 1.013, -2.966], [-2.64, 0.875, 0.84], [0.992, -0.1, 0.809], [-1.154, 0.58, 0.25], [0.524, 0.242, 0.203], [-0.387, -1.244, -0.13], [0.264, 0.306, 1.254], [0.712, 0.052, -0.345], [0.76, 0.085, 0.183], [-0.648, 1.602, -0.473], [0.427, 0.528, 0.752], [0.827, -0.449, 1.933], [-0.614, 0.213, -0.216], [0.018, 0.537, 0.128], [0.65, -0.416, 0.64]],
 "work": [[0.039], [0.09], [0.068], [0.071], [0.043], [0.021], [0.038], [0.098], [0.045], [0.127], [0.018], [0.024], [0.015], [-0.02], [0.039], [0.033], [0.01], [0.03], [0.023], [0.087], [0.004], [0.018], [0.003]]}

Sum of the work: 0.923 eV. Energy above the relaxed shape: 0.949 eV